Distorted molecules: calculated positions (pm) and forces (nN, ±0.014); atoms in the order of the SMILES, hydrogens last

C=C[C@@H](N/C=C\OC)C1CCC1

Energy above the relaxed shape: 730 zJ

atom x y z Fx Fy Fz
C1 36.9 65.3 239.7 -2.339 1.457 4.204
C2 126.6 32.7 152.2 2.602 0.700 -3.626
C3 79.7 -11.7 11.4 8.833 -3.768 1.319
N4 -56.0 -44.7 -4.5 3.822 -7.590 0.200
C5 -111.9 -151.9 72.3 19.379 -3.863 -7.538
C6 -228.1 -158.6 105.3 -15.825 -1.892 9.164
O7 -299.7 -37.9 119.8 -3.539 -3.360 -0.822
C8 -447.3 -74.5 117.3 3.415 8.969 -2.678
C9 135.3 90.0 -95.8 -4.554 -8.557 1.649
C10 126.5 34.3 -238.6 9.887 -6.513 5.184
C11 253.9 115.9 -263.6 4.561 -5.293 -2.744
C12 276.5 106.1 -116.4 7.258 6.392 4.109
H13 -73.0 60.4 220.9 1.778 -0.101 0.652
H14 77.1 100.6 336.1 -1.367 -0.107 -0.531
H15 237.6 57.1 175.1 -3.010 -1.391 -1.107
H16 151.5 -119.9 3.5 -3.290 4.301 -0.718
H17 -103.8 32.9 3.1 -5.881 7.550 0.623
H18 -37.7 -254.3 71.1 -3.591 4.979 0.257
H19 -272.4 -249.9 166.1 1.404 3.055 -2.507
H20 -493.3 33.9 125.7 0.705 -4.028 -0.654
H21 -471.1 -129.9 197.9 -1.009 -2.871 4.554
H22 -469.5 -127.2 27.5 -0.383 -0.048 -1.229
H23 77.0 173.0 -91.5 -2.117 4.576 0.511
H24 151.3 -85.2 -241.5 -1.098 4.696 0.278
H25 52.9 54.5 -293.7 -9.731 2.212 -6.739
H26 236.5 209.6 -305.3 -0.614 2.829 -0.449
H27 339.1 66.6 -325.3 -2.420 1.243 1.135
H28 340.2 27.2 -80.2 -0.368 -1.710 -0.731
H29 336.4 194.0 -62.0 -2.505 -1.867 -1.762

Bond to hydrogen, length, relaxed length, force on H away from its neighbour:
C1–H13 111.6 108.1 -1.856
C1–H14 110.3 108.1 -0.997
C2–H15 115.9 108.6 -3.393
C3–H16 130.1 109.7 -5.349
N4–H17 91.5 101.2 9.532
C5–H18 126.5 108.0 -6.141
C6–H19 118.3 108.1 -4.172
C8–H20 118.1 108.5 -4.020
C8–H21 100.7 109.3 5.465
C8–H22 106.5 109.1 1.140
C9–H23 101.5 109.3 4.979
C10–H24 122.1 109.0 -4.826
C10–H25 94.1 108.6 12.028
C11–H26 104.0 108.9 2.831
C11–H27 116.2 108.7 -2.905
C12–H28 107.7 109.2 0.790
C12–H29 119.5 108.7 -3.432

C=C(C)CSC(=O)CC1CCC1

Energy above the relaxed shape: 202 zJ

atom x y z Fx Fy Fz
C1 -226.8 291.5 -240.6 2.712 -0.510 -0.020
C2 -147.9 242.6 -141.6 -2.241 1.261 -1.390
C3 -210.0 179.9 -19.9 3.343 2.801 3.791
C4 1.5 259.0 -151.1 -0.016 1.118 3.168
S5 82.7 100.1 -158.3 0.886 -0.833 -0.645
C6 138.3 77.9 7.1 -0.656 -0.708 1.856
O7 113.2 156.2 96.7 0.585 -0.366 -0.660
C8 205.8 -58.7 33.4 -2.395 -0.665 -3.116
C9 117.7 -147.7 125.9 -0.226 -2.286 -8.566
C10 160.9 -292.2 144.7 -3.051 -0.018 3.204
C11 4.9 -335.4 150.6 5.068 1.562 -9.795
C12 -22.1 -199.4 65.8 3.054 -1.781 4.460
H13 -178.9 330.1 -332.6 -0.883 -0.086 1.058
H14 -333.3 287.2 -233.3 -0.664 -0.047 -0.170
H15 -171.2 239.4 76.0 -1.336 -1.654 -2.974
H16 -166.7 82.5 -2.3 -0.288 -0.860 -0.136
H17 -317.6 179.8 -14.3 -0.312 -0.134 -0.643
H18 29.4 315.3 -240.5 -0.012 -0.071 0.425
H19 40.9 309.5 -53.3 -0.893 -1.226 -2.831
H20 300.1 -38.5 78.4 1.409 0.075 0.456
H21 218.9 -108.4 -70.8 0.009 0.909 2.876
H22 106.1 -104.0 213.5 -1.236 3.553 6.429
H23 207.9 -325.6 57.9 1.079 -1.455 -2.261
H24 221.7 -313.7 232.9 -0.004 -0.064 -0.257
H25 -35.5 -330.3 240.4 -2.732 0.225 6.624
H26 -20.4 -426.5 94.7 0.056 0.263 0.784
H27 -110.9 -150.2 94.7 -1.396 1.308 0.182
H28 -16.8 -215.5 -38.2 0.141 -0.312 -1.854

Bond to hydrogen, length, relaxed length, force on H away from its neighbour:
C1–H13 110.7 108.3 -1.292
C1–H14 106.8 108.1 0.652
C3–H15 119.3 109.1 -3.649
C3–H16 108.0 109.2 0.638
C3–H17 107.7 108.8 0.278
C4–H18 109.3 108.7 -0.387
C4–H19 116.9 109.1 -3.199
C8–H20 106.4 109.0 1.456
C8–H21 116.2 109.3 -2.967
C9–H22 98.6 109.0 7.433
C10–H23 104.2 109.1 2.836
C10–H24 109.3 108.7 -0.197
C11–H25 98.6 108.9 7.164
C11–H26 109.8 108.7 -0.630
C12–H27 105.6 108.8 1.834
C12–H28 105.4 109.1 1.885

O=C(Cc1ccc(Cl)cc1)OC[SiH3]

Energy above the relaxed shape: 630 zJ

atom x y z Fx Fy Fz
O1 186.6 176.5 -72.9 -5.644 -2.762 8.721
C2 114.4 127.7 57.3 13.155 9.203 -23.321
C3 -2.9 188.4 75.8 -8.296 2.149 4.674
C4 -109.6 91.5 30.8 -1.083 -0.372 0.035
C5 -158.2 -6.3 117.1 -0.007 -0.059 -0.001
C6 -252.4 -99.1 74.1 0.041 -0.062 0.017
C7 -297.5 -93.6 -56.9 -0.001 -0.022 -0.007
Cl8 -413.9 -209.4 -111.9 0.008 0.028 0.021
C9 -250.4 3.0 -144.9 0.005 0.033 0.050
C10 -156.4 95.0 -100.4 0.108 0.145 -0.031
O11 178.1 42.2 107.6 2.704 -9.440 9.755
C12 297.5 -24.7 60.5 0.558 0.486 -0.647
Si13 252.6 -162.5 -60.8 -0.390 0.095 -0.494
H14 -1.9 195.6 184.3 -1.825 0.718 1.051
H15 -19.4 286.8 32.8 1.166 -0.433 -0.291
H16 -121.9 -10.7 218.9 -0.045 -0.003 0.047
H17 -290.1 -175.1 141.0 0.006 0.027 -0.007
H18 -286.9 5.6 -246.5 0.025 0.014 0.026
H19 -118.4 169.8 -168.8 0.098 -0.019 0.018
H20 344.3 -65.0 150.1 -0.341 0.077 0.159
H21 364.6 48.1 15.3 -0.389 0.172 -0.088
H22 170.6 -108.3 -170.4 0.053 -0.072 0.078
H23 377.8 -220.3 -113.3 0.047 0.092 0.152
H24 176.6 -266.5 11.1 0.046 0.007 0.082

Bond to hydrogen, length, relaxed length, force on H away from its neighbour:
C3–H14 108.7 108.7 1.079
C3–H15 108.6 108.6 -0.454
C5–H16 108.2 108.2 0.029
C6–H17 108.0 108.0 -0.025
C9–H18 108.0 108.0 -0.033
C10–H19 108.2 108.2 0.010
C12–H20 108.8 108.8 -0.044
C12–H21 108.8 108.8 -0.088
Si13–H22 147.2 147.2 -0.114
Si13–H23 147.6 147.6 -0.050
Si13–H24 147.5 147.5 0.011

CN(/C=C/c1ccccc1)CC(F)(F)F

Energy above the relaxed shape: 242 zJ

atom x y z Fx Fy Fz
C1 108.1 216.7 175.0 0.206 -2.099 -2.699
N2 96.6 67.3 183.4 0.296 1.136 -1.480
C3 48.4 -3.8 69.6 1.932 5.873 0.372
C4 28.3 52.6 -51.6 -0.030 1.871 1.307
C5 -2.1 -27.2 -167.4 -0.659 -0.689 -2.631
C6 -68.8 36.8 -275.3 -1.173 -3.272 -3.257
C7 -106.4 -42.6 -391.2 0.119 1.960 2.095
C8 -70.9 -182.4 -395.8 -5.080 5.079 -7.277
C9 -5.7 -240.0 -298.2 3.502 -1.000 6.913
C10 30.3 -163.8 -181.3 -4.092 3.270 -6.361
C11 74.1 10.3 312.2 -6.193 3.104 -1.540
C12 -84.2 29.2 357.5 6.221 -3.945 -0.068
F13 -162.0 -34.0 270.2 -0.620 0.578 0.465
F14 -117.8 154.6 367.5 -1.048 0.872 0.515
F15 -93.1 -35.9 478.2 -1.086 1.456 -1.109
H16 8.0 258.3 156.5 0.571 0.318 -0.036
H17 146.6 254.6 268.9 0.235 -0.038 0.017
H18 177.7 242.4 86.6 -1.715 -0.499 2.403
H19 48.5 -106.7 72.8 -0.245 -3.405 1.173
H20 27.1 163.5 -67.8 0.076 -1.932 0.574
H21 -100.3 141.1 -272.0 0.377 -0.391 0.262
H22 -170.1 8.9 -472.2 2.012 -1.795 2.003
H23 -107.2 -230.3 -490.3 1.014 -0.101 1.846
H24 21.3 -344.6 -297.1 -0.046 -0.072 -0.338
H25 77.2 -207.8 -106.5 3.532 -3.405 5.067
H26 131.8 53.0 389.0 1.420 0.836 1.289
H27 87.9 -91.2 301.2 0.474 -3.709 0.492

Bond to hydrogen, length, relaxed length, force on H away from its neighbour:
C1–H16 110.0 109.4 -0.393
C1–H17 108.3 108.7 0.085
C1–H18 115.4 109.0 -2.986
C3–H19 102.9 108.3 3.440
C4–H20 112.1 108.2 -1.995
C6–H21 109.0 108.3 -0.475
C7–H22 115.2 108.1 -3.323
C8–H23 112.0 108.1 -1.843
C9–H24 108.0 108.1 0.055
C10–H25 98.6 108.1 7.040
C11–H26 105.1 109.0 2.061
C11–H27 103.0 109.1 3.665

Nc1ccc(N2C[C@@H]2F)cc1

Energy above the relaxed shape: 1004 zJ

atom x y z Fx Fy Fz
N1 -27.9 238.6 273.3 13.384 1.497 -1.060
C2 -10.0 151.3 165.3 -1.039 4.196 -0.702
C3 108.6 155.6 92.9 -12.022 -12.223 -8.423
C4 102.0 56.2 -37.4 3.769 5.841 7.836
C5 -4.6 -14.9 -61.0 -8.172 -3.422 -2.422
N6 -0.3 -112.2 -179.4 -15.065 19.206 5.025
C7 91.8 -190.1 -192.2 19.945 -17.064 -7.274
C8 -49.7 -239.0 -168.7 11.902 2.309 17.833
F9 -125.1 -295.5 -239.6 -10.778 -6.661 -12.126
C10 -134.5 1.5 13.5 2.742 1.315 -0.699
C11 -133.0 99.5 120.5 -1.183 -8.186 -4.245
H12 57.5 314.5 258.9 -5.545 -3.444 2.049
H13 -111.5 276.1 292.3 -5.653 2.589 0.615
H14 186.7 204.0 116.0 9.105 5.546 2.624
H15 189.6 28.9 -89.9 1.643 0.575 -0.828
H16 192.5 -206.6 -132.8 -4.054 0.772 0.257
H17 140.0 -220.7 -301.5 -2.319 1.958 2.907
H18 -60.3 -277.8 -57.9 0.316 1.502 -3.039
H19 -223.0 -62.3 -23.8 2.207 2.252 1.540
H20 -224.1 91.0 180.8 0.816 1.439 0.131

Bond to hydrogen, length, relaxed length, force on H away from its neighbour:
N1–H12 115.2 100.7 -6.638
N1–H13 93.6 100.6 6.213
C3–H14 94.7 108.2 10.979
C4–H15 105.7 108.2 1.624
C7–H16 118.1 108.3 -3.436
C7–H17 123.3 107.8 -3.969
C8–H18 117.9 108.2 -3.379
C10–H19 115.3 108.2 -3.438
C11–H20 109.6 108.3 -0.718

CC(C)(C)N1C=CNC=C1

Energy above the relaxed shape: 71 zJ

atom x y z Fx Fy Fz
C1 183.0 128.2 33.3 -0.272 -1.651 -2.657
C2 99.2 22.3 -40.4 -1.079 -0.043 0.420
C3 150.3 -120.3 -9.3 0.556 0.348 0.676
C4 109.1 49.5 -191.9 1.275 2.151 2.982
N5 -45.7 35.2 3.9 4.021 1.295 -1.567
C6 -68.7 35.9 141.9 -0.482 -0.517 -0.997
C7 -189.1 10.2 189.6 -1.421 -0.390 1.278
N8 -302.7 -13.4 107.8 3.475 1.790 -3.348
C9 -260.9 -64.1 -21.9 3.699 1.663 0.888
C10 -133.9 -39.0 -70.0 -5.632 -1.285 1.331
H11 281.9 121.5 -8.4 0.827 0.360 -0.226
H12 145.4 227.4 24.5 -0.668 1.111 -0.540
H13 191.1 105.5 134.1 0.329 -0.679 3.142
H14 255.4 -131.3 -40.3 -0.524 0.127 0.104
H15 91.6 -196.1 -62.9 0.106 0.367 0.363
H16 146.1 -140.3 100.2 -0.142 0.091 -1.160
H17 65.8 -25.3 -249.5 -1.234 -1.884 -1.747
H18 66.9 146.9 -211.2 -0.661 0.255 -0.408
H19 213.8 58.1 -216.8 0.554 -0.338 -0.213
H20 15.3 56.6 202.1 0.652 0.258 1.091
H21 -209.2 7.8 295.2 0.188 0.188 0.328
H22 -367.2 -71.3 150.2 -2.362 -2.118 1.563
H23 -332.4 -115.4 -78.1 -1.379 -1.039 -1.112
H24 -108.0 -71.5 -168.6 0.174 -0.058 -0.194

Bond to hydrogen, length, relaxed length, force on H away from its neighbour:
C1–H11 107.5 108.9 0.826
C1–H12 106.5 108.9 1.316
C1–H13 103.6 108.8 3.230
C3–H14 110.1 109.0 -0.542
C3–H15 109.8 109.0 -0.487
C3–H16 111.4 109.0 -1.151
C4–H17 103.9 108.8 2.840
C4–H18 107.9 108.9 0.562
C4–H19 108.0 109.0 0.559
C6–H20 105.4 107.5 1.193
C7–H21 107.5 107.8 0.283
N8–H22 96.5 100.7 3.537
C9–H23 104.4 107.7 2.053
C10–H24 107.0 107.5 0.239

O=C(O)C[C@H]1[C@@H]2CCC[C@@H]21

Energy above the relaxed shape: 80 zJ

atom x y z Fx Fy Fz
O1 -196.6 108.6 209.2 -0.347 0.546 -4.470
C2 -229.5 137.0 92.9 -2.399 0.580 6.455
O3 -353.6 193.3 72.6 2.662 -0.709 -3.976
C4 -150.5 123.8 -30.4 -2.040 -5.329 -0.230
C5 -23.7 53.5 -4.5 4.247 1.120 0.413
C6 -17.4 -92.9 -8.2 0.771 -1.942 -1.412
C7 94.3 -165.8 64.4 0.961 1.964 0.427
C8 224.6 -84.4 28.6 -0.806 -0.576 0.132
C9 201.1 -31.7 -114.2 -2.335 -2.413 0.005
C10 48.5 -15.9 -122.9 -0.798 0.557 1.573
H11 -399.6 202.0 153.0 -0.806 -0.031 2.861
H12 -141.5 215.2 -74.5 0.726 4.277 -1.795
H13 -211.9 63.3 -103.9 0.758 0.905 1.229
H14 46.0 103.4 68.3 -1.494 -0.710 -1.145
H15 -108.2 -148.0 -28.5 -0.137 0.062 0.116
H16 105.6 -268.3 31.6 -0.346 -0.283 -0.304
H17 76.8 -164.4 171.7 0.173 -0.288 0.257
H18 234.3 -1.0 98.7 0.241 -0.297 -0.130
H19 313.9 -147.9 34.4 -0.318 0.462 0.182
H20 250.6 58.8 -137.3 1.158 1.402 -0.237
H21 230.8 -110.1 -186.6 -0.076 0.741 0.363
H22 -2.9 -9.3 -217.4 0.207 -0.038 -0.317

Bond to hydrogen, length, relaxed length, force on H away from its neighbour:
O3–H11 93.0 96.5 2.868
C4–H12 101.9 109.3 4.678
C4–H13 113.3 109.1 -1.692
C5–H14 112.5 108.1 -1.982
C6–H15 108.1 108.1 0.062
C7–H16 108.2 109.2 0.324
C7–H17 108.7 109.0 0.222
C8–H18 109.4 108.8 -0.288
C8–H19 109.7 108.8 -0.517
C9–H20 105.7 109.0 1.794
C9–H21 110.8 109.1 -0.782
C10–H22 107.8 108.2 0.177